Computed bond strengths (gas phase, 298.15 K, machine-learned potential, ±0.6 kcal/mol):

O=C(O)c1nccc(Cc2ccccc2)n1

| bond | radicals formed | bond dissociation enthalpy (kcal/mol) |
| --- | --- | --- |
| C-H | O=C(O)c1nc[c]c(Cc2ccccc2)n1 + hydrogen atom ([H]) | 115.1 |
| C-H | O=C(O)c1nccc(Cc2cc[c]cc2)n1 + hydrogen atom ([H]) | 113.2 |
| C-H | O=C(O)c1nccc(Cc2c[c]ccc2)n1 + hydrogen atom ([H]) | 112.9 |
| C-H | O=C(O)c1nccc(Cc2[c]cccc2)n1 + hydrogen atom ([H]) | 112.6 |
| C-O | O=[C]c1nccc(Cc2ccccc2)n1 + hydroxyl radical ([OH]) | 110.4 |
| O-H | [O]C(=O)c1nccc(Cc2ccccc2)n1 + hydrogen atom ([H]) | 110.3 |
| C-H | O=C(O)c1n[c]cc(Cc2ccccc2)n1 + hydrogen atom ([H]) | 108.3 |
| C-C | O=[C]O + [c]1nccc(Cc2ccccc2)n1 | 99.4 |
| C-C | [CH2]c1ccnc(C(=O)O)n1 + phenyl radical ([c]1ccccc1) | 93.6 |
| C-C | O=C(O)c1n[c]ccn1 + benzyl radical ([CH2]c1ccccc1) | 89.4 |
| C-H | O=C(O)c1nccc([CH]c2ccccc2)n1 + hydrogen atom ([H]) | 83.7 |

O=C(O)c1ncccn1

| bond | radicals formed | bond dissociation enthalpy (kcal/mol) |
| --- | --- | --- |
| C-H | O=C(O)c1nc[c]cn1 + hydrogen atom ([H]) | 115.2 |
| O-H | [O]C(=O)c1ncccn1 + hydrogen atom ([H]) | 110.2 |
| C-O | O=[C]c1ncccn1 + hydroxyl radical ([OH]) | 109.6 |
| C-H | O=C(O)c1n[c]ccn1 + hydrogen atom ([H]) | 107.4 |
| C-C | O=[C]O + [c]1ncccn1 | 98.6 |

O=Cc1ccnc(Cc2ccccc2)n1

| bond | radicals formed | bond dissociation enthalpy (kcal/mol) |
| --- | --- | --- |
| C-H | O=Cc1[c]cnc(Cc2ccccc2)n1 + hydrogen atom ([H]) | 116.5 |
| C-H | O=Cc1ccnc(Cc2[c]cccc2)n1 + hydrogen atom ([H]) | 113.0 |
| C-H | O=Cc1ccnc(Cc2cc[c]cc2)n1 + hydrogen atom ([H]) | 112.9 |
| C-H | O=Cc1ccnc(Cc2c[c]ccc2)n1 + hydrogen atom ([H]) | 112.6 |
| C-H | O=Cc1c[c]nc(Cc2ccccc2)n1 + hydrogen atom ([H]) | 107.0 |
| C-H | O=[C]c1ccnc(Cc2ccccc2)n1 + hydrogen atom ([H]) | 93.7 |
| C-C | [CH2]c1nccc(C=O)n1 + phenyl radical ([c]1ccccc1) | 93.2 |
| C-C | formyl radical ([CH]=O) + [c]1ccnc(Cc2ccccc2)n1 | 91.7 |
| C-C | O=Cc1ccn[c]n1 + benzyl radical ([CH2]c1ccccc1) | 90.8 |
| C-H | O=Cc1ccnc([CH]c2ccccc2)n1 + hydrogen atom ([H]) | 82.5 |

O=Cc1nccc(C(F)(F)F)n1

| bond | radicals formed | bond dissociation enthalpy (kcal/mol) |
| --- | --- | --- |
| C-F | O=Cc1nccc([C](F)F)n1 + fluorine atom ([F]) | 117.0 |
| C-H | O=Cc1nc[c]c(C(F)(F)F)n1 + hydrogen atom ([H]) | 116.2 |
| C-H | O=Cc1n[c]cc(C(F)(F)F)n1 + hydrogen atom ([H]) | 107.4 |
| C-C | O=Cc1n[c]ccn1 + F[C](F)F | 101.4 |
| C-H | O=[C]c1nccc(C(F)(F)F)n1 + hydrogen atom ([H]) | 91.5 |
| C-C | formyl radical ([CH]=O) + FC(F)(F)c1ccn[c]n1 | 91.1 |